# Reaction energies, calculated (gas phase, 298.15 K, from a machine-learned potential, ±0.8 kcal/mol)

reaction: type; heat of reaction (kcal/mol); Gibbs energy of reaction (kcal/mol)
CP(C)COB(O)O + ClCl (chlorine) = CP(CCl)COB(O)O + Cl (hydrogen chloride): chlorination of a saturated carbon; -25.7; -25.1
CP(C)COB(O)O + ClCl (chlorine) = CP(C)C(Cl)OB(O)O + Cl (hydrogen chloride): chlorination of a saturated carbon; -30.2; -29.7
O=C1CC1c1ccc([N+](=O)[O-])cc1 + ClCl (chlorine) = O=C1C(Cl)C1c1ccc([N+](=O)[O-])cc1 + Cl (hydrogen chloride): chlorination of a saturated carbon; -24.2; -23.6
O=C1CC1c1ccc([N+](=O)[O-])cc1 + ClCl (chlorine) = O=C1CC1c1ccc([N+](=O)[O-])c(Cl)c1 + Cl (hydrogen chloride): chlorination of the aromatic ring; -21.9; -21.3
O=C1CC1c1ccc([N+](=O)[O-])cc1 + ClCl (chlorine) = O=C1CC1(Cl)c1ccc([N+](=O)[O-])cc1 + Cl (hydrogen chloride): chlorination of a saturated carbon; -25.5; -24.9
O=C1CC1c1ccc([N+](=O)[O-])cc1 + O (water) = O=[N+]([O-])c1ccc(C2CC2(O)O)cc1: hydration of the carbonyl group; -18.6; -6.4
O=C1CC1c1ccc([N+](=O)[O-])cc1 + NO (hydroxylamine) = O=[N+]([O-])c1ccc(C2CC2=NO)cc1 + O (water): oxime formation; -13.0; -11.5
O=C1CC1c1ccc([N+](=O)[O-])cc1 + CO (methanol) = COC1(O)CC1c1ccc([N+](=O)[O-])cc1: addition of methanol to the carbonyl group; -23.5; -10.0
O=C1CC1c1ccc([N+](=O)[O-])cc1 + [H][H] (hydrogen) = O=[N+]([O-])c1ccc(C2CC2O)cc1: hydrogenation of the C=O bond; -29.8; -20.9
O=C1CC1c1ccc([N+](=O)[O-])cc1 + O[N+](=O)[O-] (nitric acid) = O=C1CC1c1ccc([N+](=O)[O-])c([N+](=O)[O-])c1 + O (water): nitration of the aromatic ring with nitric acid; -18.6; -17.0
CSc1ccc2c(C3CC3)c[nH]c2c1 + OO (hydrogen peroxide) = CS(=O)c1ccc2c(C3CC3)c[nH]c2c1 + O (water): oxidation of the sulfur atom with hydrogen peroxide; -52.5; -51.0
CSc1ccc2c(C3CC3)c[nH]c2c1 + [H][H] (hydrogen) = CCCc1c[nH]c2cc(SC)ccc12: opening of the three-membered ring with hydrogen; -35.9; -28.4
CSc1ccc2c(C3CC3)c[nH]c2c1 + [H][H] (hydrogen) = CSc1ccc2c(C(C)C)c[nH]c2c1: opening of the three-membered ring with hydrogen; -36.5; -28.8
CSc1ccc2c(C3CC3)c[nH]c2c1 + O[N+](=O)[O-] (nitric acid) = CSc1cc2[nH]cc(C3CC3)c2cc1[N+](=O)[O-] + O (water): nitration of the aromatic ring with nitric acid; -27.2; -25.7
CSc1ccc2c(C3CC3)c[nH]c2c1 + O[N+](=O)[O-] (nitric acid) = CSc1ccc2c(C3CC3)c[nH]c2c1[N+](=O)[O-] + O (water): nitration of the aromatic ring with nitric acid; -28.1; -26.3
CSc1ccc2c(C3CC3)c[nH]c2c1 + ClCl (chlorine) = ClCSc1ccc2c(C3CC3)c[nH]c2c1 + Cl (hydrogen chloride): chlorination of a saturated carbon; -27.8; -27.0
CSc1ccc2c(C3CC3)c[nH]c2c1 + ClCl (chlorine) = CSc1cc(Cl)c2c(C3CC3)c[nH]c2c1 + Cl (hydrogen chloride): chlorination of the aromatic ring; -29.0; -28.6
CSc1ccc2c(C3CC3)c[nH]c2c1 + ClCl (chlorine) = CSc1ccc2c(C3(Cl)CC3)c[nH]c2c1 + Cl (hydrogen chloride): chlorination of a saturated carbon; -29.2; -28.7